**Bonds broken and formed (computed, gas phase, 298.15 K, bond dissociation enthalpies in kcal/mol, ±0.6 kcal/mol)**

O=C(CC(F)(F)F)OCC(F)(F)F + [H][H] -> CC(=O)OCC(F)(F)F + FC(F)F
Broken: C-C in O=C(CC(F)(F)F)OCC(F)(F)F 92.9, H-H in [H][H] 104.1
Formed: C-H in CC(=O)OCC(F)(F)F 98.9, C-H in FC(F)F 106.6
ΔH = 197.0 - 205.5 = -8.5 kcal/mol